Computed bond dissociation enthalpies (gas phase, 298.15 K, some bonds left out, ±1.9 kJ/mol)

O=NC(O)CCCO:

bond: radicals formed, bond dissociation enthalpy (kJ/mol)
- C-N: [N]=O + O[CH]CCCO, 175.2
- C-C: O=N[CH]O + [CH2]CCO, 272.5
- C-H: O=N[C](O)CCCO + [H], 286.7
- C-O: O=N[CH]CCCO + [OH], 300.4
- C-C: [CH2]CC(O)N=O + [CH2]O, 367.0
- C-C: [CH2]C(O)N=O + [CH2]CO, 381.1
- C-H: O=NC(O)CC[CH]O + [H], 394.3
- C-O: [CH2]CCC(O)N=O + [OH], 398.6
- C-H: O=NC(O)C[CH]CO + [H], 413.2
- C-H: O=NC(O)[CH]CCO + [H], 417.8
- O-H: [O]CCCC(O)N=O + [H], 442.7

O=NC(S)CCc1ccccc1:

- C-N: [N]=O + S[CH]CCc1ccccc1, 144.1
- C-S: O=N[CH]CCc1ccccc1 + [SH], 188.1
- C-C: O=N[CH]S + [CH2]Cc1ccccc1, 251.6
- C-H: O=N[C](S)CCc1ccccc1 + [H], 282.9
- C-C: [CH2]C(S)N=O + [CH2]c1ccccc1, 323.6
- S-H: O=NC([S])CCc1ccccc1 + [H], 367.0
- C-H: O=NC(S)C[CH]c1ccccc1 + [H], 371.3
- C-H: O=NC(S)[CH]Cc1ccccc1 + [H], 411.2
- C-C: [CH2]CC(S)N=O + [c]1ccccc1, 433.5
- C-H: O=NC(S)CCc1[c]cccc1 + [H], 471.0
- C-H: O=NC(S)CCc1c[c]ccc1 + [H], 471.3
- C-H: O=NC(S)CCc1cc[c]cc1 + [H], 472.7

O=NC(S)C[SiH3]:

- C-N: [N]=O + [SiH3]C[CH]S, 138.0
- C-S: O=N[CH]C[SiH3] + [SH], 179.7
- C-C: O=N[CH]S + [CH2][SiH3], 235.8
- C-H: O=N[C](S)C[SiH3] + [H], 280.2
- C-Si: [CH2]C(S)N=O + [SiH3], 356.4
- S-H: O=NC([S])C[SiH3] + [H], 367.9
- Si-H: O=NC(S)C[SiH2] + [H], 387.9
- C-H: O=NC(S)[CH][SiH3] + [H], 405.7

O=NCCC(=O)O:

- C-N: [N]=O + [CH2]CC(=O)O, 169.2
- C-C: [CH2]N=O + [CH2]C(=O)O, 239.2
- C-H: O=N[CH]CC(=O)O + [H], 296.2
- C-C: [CH2]CN=O + O=[C]O, 385.8
- C-H: O=NC[CH]C(=O)O + [H], 399.2
- C-O: O=[C]CCN=O + [OH], 461.5
- O-H: [O]C(=O)CCN=O + [H], 463.0

O=NCCC1CC1:

- C-N: [N]=O + [CH2]CC1CC1, 168.2
- C-C: [CH2]N=O + [CH2]C1CC1, 240.2
- C-H: O=N[CH]CC1CC1 + [H], 288.8
- C-H: O=NC[CH]C1CC1 + [H], 397.5
- C-C: [CH2]CN=O + [CH]1CC1, 407.3
- C-H: O=NCC[C]1CC1 + [H], 444.8
- C-H: O=NCCC1[CH]C1 + [H], 455.8

O=NCCC1CCC1:

- C-N: [N]=O + [CH2]CC1CCC1, 168.8
- C-C: [CH2]N=O + [CH2]C1CCC1, 248.8
- C-H: O=N[CH]CC1CCC1 + [H], 289.5
- C-C: [CH2]CN=O + [CH]1CCC1, 373.9
- C-H: O=NC[CH]C1CCC1 + [H], 405.1
- C-H: O=NCC[C]1CCC1 + [H], 411.6
- C-H: O=NCCC1C[CH]C1 + [H], 419.0
- C-H: O=NCCC1[CH]CC1 + [H], 420.9